Deprotonation enthalpy by substituent (computed, gas phase, 298.15 K, machine-learned potential, ±2 kJ/mol)

| substituent | molecule | product | deprotonation enthalpy (kJ/mol) |
| --- | --- | --- | --- |
| cyano | C[Si](C)(C)C(=O)CC#N | C[Si](C)(C)C(=O)[CH-]C#N | 1396 |
| formyl | C[Si](C)(C)C(=O)CC=O | C[Si](C)(C)C(=O)[CH-]C=O | 1398 |
| acetyl | CC(=O)CC(=O)[Si](C)(C)C | CC(=O)[CH-]C(=O)[Si](C)(C)C | 1406 |
| 4-pyridyl | C[Si](C)(C)C(=O)Cc1ccncc1 | C[Si](C)(C)C(=O)[CH-]c1ccncc1 | 1411 |
| acetoxy | CC(=O)OCC(=O)[Si](C)(C)C | CC(=O)O[CH-]C(=O)[Si](C)(C)C | 1463 |
| H | CC(=O)[Si](C)(C)C | [CH2-]C(=O)[Si](C)(C)C | 1507 |